# Calculated proton affinities (gas phase, 298.15 K, from a machine-learned potential, ±0.4 kcal/mol)

## Nc1ccc(C(O)S)cc1

| ion formed | atom | proton affinity (kcal/mol) |
| --- | --- | --- |
| [NH3+]c1ccc(C(O)S)cc1 | N | 210.9 |

## O=CC(O)S

| ion formed | atom | proton affinity (kcal/mol) |
| --- | --- | --- |
| OC(S)C=[OH+] | O | 187.7 |
| O=CC([OH2+])S | O | 181.6 |
| O=CC(O)[SH2+] | S | 177.8 |

## O=[N+]([O-])c1ccc(C(O)S)cc1

| ion formed | atom | proton affinity (kcal/mol) |
| --- | --- | --- |
| O=[N+]([O-])c1ccc(C(O)[SH2+])cc1 | S | 184.0 |

## OC(F)S

| ion formed | atom | proton affinity (kcal/mol) |
| --- | --- | --- |
| OC(F)[SH2+] | S | 176.4 |
| [OH2+]C(F)S | O | 169.4 |

## OC(S)Br

| ion formed | atom | proton affinity (kcal/mol) |
| --- | --- | --- |
| OC([SH2+])Br | S | 177.9 |
| [OH2+]C(S)Br | O | 172.6 |

## OC(S)C(F)(F)F

| ion formed | atom | proton affinity (kcal/mol) |
| --- | --- | --- |
| OC([SH2+])C(F)(F)F | S | 174.8 |
| [OH2+]C(S)C(F)(F)F | O | 170.7 |

## OC(S)C(F)F

| ion formed | atom | proton affinity (kcal/mol) |
| --- | --- | --- |
| OC([SH2+])C(F)F | S | 180.5 |
| [OH2+]C(S)C(F)F | O | 177.3 |

## OC(S)C1CC1

| ion formed | atom | proton affinity (kcal/mol) |
| --- | --- | --- |
| OC([SH2+])C1CC1 | S | 192.2 |

## OC(S)C1CCC1

| ion formed | atom | proton affinity (kcal/mol) |
| --- | --- | --- |
| OC([SH2+])C1CCC1 | S | 192.1 |
| [OH2+]C(S)C1CCC1 | O | 189.1 |

## OC(S)C1CO1

| ion formed | atom | proton affinity (kcal/mol) |
| --- | --- | --- |
| OC(S)C1C[OH+]1 | O | 193.0 |
| OC([SH2+])C1CO1 | S | 188.3 |
| [OH2+]C(S)C1CO1 | O | 187.3 |

## OC(S)CCl

| ion formed | atom | proton affinity (kcal/mol) |
| --- | --- | --- |
| OC([SH2+])CCl | S | 186.4 |
| [OH2+]C(S)CCl | O | 183.3 |